Computed electron affinities of radicals (isolated molecules, 298.15 K, ±3 kJ/mol):

radical                                         anion                                            electron affinity (kJ/mol)
Cc1ccc(CO[C](OC(=O)C(O)c2ncon2)S(N)(=O)=O)cc1   Cc1ccc(CO[C-](OC(=O)C(O)c2ncon2)S(N)(=O)=O)cc1   236.7
Cc1ccc(COC(OC(=O)[C](O)c2ncon2)S(N)(=O)=O)cc1   Cc1ccc(COC(OC(=O)[C-](O)c2ncon2)S(N)(=O)=O)cc1   271.2
Cc1ccc(COC(OC(=O)C([O])c2ncon2)S(N)(=O)=O)cc1   Cc1ccc(COC(OC(=O)C([O-])c2ncon2)S(N)(=O)=O)cc1   323.0
Cc1ccc(COC(OC(=O)C(O)c2ncon2)S([NH])(=O)=O)cc1  Cc1ccc(COC(OC(=O)C(O)c2ncon2)S([NH-])(=O)=O)cc1  372.6